Calculated enthalpies of isomers (isolated molecules, 298.15 K)

**C9H19NS (±2 kJ/mol)**

{"isomer": "C[C@H]1CCC[C@@H](N)CC[C@H]1S", "relative_enthalpy_kj_per_mol": 0.0}
{"isomer": "CC(C)(C)[C@H]1CCSCNC1", "relative_enthalpy_kj_per_mol": 13.1}
{"isomer": "CS[C@H]1CNCCC[C@H](C)C1", "relative_enthalpy_kj_per_mol": 33.0}

**C11H10O4 (±1 kJ/mol)**

{"isomer": "O=C/C(O)=C/C(=O)COc1ccccc1", "relative_enthalpy_kj_per_mol": 0.0}
{"isomer": "O=C/C(O)=C\\C(=O)COc1ccccc1", "relative_enthalpy_kj_per_mol": 17.6}

**C9H12O (±0.8 kJ/mol)**

{"isomer": "C#C[C@H]1CCC[C@H](C=C)O1", "relative_enthalpy_kj_per_mol": 0.0}
{"isomer": "C#C[C@H]1CCC[C@@H](C=C)O1", "relative_enthalpy_kj_per_mol": 1.2}

**C11H20N2OS2 (±1.1 kJ/mol)**

{"isomer": "C[C@]1(NC(=O)N[C@H]2CCCCS2)CCSC1", "relative_enthalpy_kj_per_mol": 0.0}
{"isomer": "C[C@]1(NC(=O)N[C@@H]2CCCCS2)CCSC1", "relative_enthalpy_kj_per_mol": 9.0}

**C4H5N5O (±0.8 kJ/mol)**

{"isomer": "O/N=C\\Nc1ncncn1", "relative_enthalpy_kj_per_mol": 0.0}
{"isomer": "O/N=C/Nc1ncncn1", "relative_enthalpy_kj_per_mol": 14.2}

**C4H7ClSi (±0.7 kJ/mol)**

{"isomer": "C=C([SiH3])/C=C/Cl", "relative_enthalpy_kj_per_mol": 0.0}
{"isomer": "C=C([SiH3])/C=C\\Cl", "relative_enthalpy_kj_per_mol": 13.5}